Relaxed molecules: calculated positions (Å); atoms in the order of the SMILES, hydrogens last

C=C/C=C(\CCl)C(=O)CC=C

atom x y z
C1 -1.754 3.338 0.012
C2 -1.953 2.018 -0.103
C3 -0.861 1.067 -0.049
C4 -0.985 -0.273 -0.136
C5 -2.308 -0.954 -0.270
Cl6 -2.848 -0.966 -1.984
C7 0.204 -1.171 -0.132
O8 0.055 -2.375 -0.204
C9 1.592 -0.557 -0.061
C10 2.671 -1.588 0.001
C11 3.616 -1.607 0.938
H12 -2.576 4.036 -0.037
H13 -0.761 3.742 0.155
H14 -2.955 1.642 -0.264
H15 0.128 1.498 0.055
H16 -2.229 -1.992 0.031
H17 -3.088 -0.454 0.294
H18 1.653 0.109 0.801
H19 1.715 0.070 -0.951
H20 2.657 -2.349 -0.768
H21 3.640 -0.869 1.730
H22 4.387 -2.364 0.942

C3=C4 Z: C2 and C5 on the same side

CC#CCCCOc1ccccc1

atom x y z
C1 -3.814 -1.993 1.387
C2 -3.285 -1.098 0.361
C3 -2.858 -0.347 -0.481
C4 -2.296 0.528 -1.511
C5 -1.123 -0.125 -2.247
C6 0.045 -0.421 -1.336
O7 0.533 0.823 -0.853
C8 1.592 0.789 0.000
C9 2.057 2.030 0.440
C10 3.137 2.097 1.304
C11 3.767 0.934 1.743
C12 3.298 -0.295 1.304
C13 2.212 -0.380 0.433
H14 -4.902 -1.992 1.377
H15 -3.481 -1.685 2.377
H16 -3.476 -3.014 1.219
H17 -1.959 1.458 -1.054
H18 -3.074 0.786 -2.229
H19 -1.450 -1.062 -2.699
H20 -0.788 0.535 -3.048
H21 0.837 -0.941 -1.880
H22 -0.276 -1.045 -0.498
H23 1.559 2.922 0.090
H24 3.491 3.062 1.638
H25 4.611 0.990 2.416
H26 3.776 -1.206 1.637
H27 1.866 -1.348 0.110

CC(C)(C)COC(=O)OCC(N)=O

atom x y z
C1 1.855 0.411 3.106
C2 1.285 0.747 1.730
C3 0.408 1.993 1.824
C4 2.425 0.979 0.742
C5 0.452 -0.447 1.296
O6 -0.106 -0.170 -0.003
C7 -0.851 -1.151 -0.497
O8 -1.089 -2.205 0.025
O9 -1.303 -0.760 -1.695
C10 -2.122 -1.729 -2.358
C11 -2.550 -1.204 -3.712
N12 -2.097 0.021 -4.050
O13 -3.262 -1.890 -4.416
H14 1.058 0.226 3.828
H15 2.456 1.242 3.474
H16 2.492 -0.473 3.065
H17 -0.402 1.845 2.539
H18 -0.028 2.239 0.858
H19 1.002 2.845 2.159
H20 2.043 1.216 -0.249
H21 3.047 1.809 1.076
H22 3.057 0.093 0.663
H23 -0.365 -0.632 1.993
H24 1.060 -1.350 1.229
H25 -1.571 -2.656 -2.500
H26 -3.009 -1.944 -1.767
H27 -2.368 0.399 -4.938
H28 -1.519 0.547 -3.422

C[S@@](=O)[C@@H]1C=C([SiH3])C1

atom x y z
C1 1.750 0.789 2.311
S2 1.074 1.686 0.908
O3 1.957 1.394 -0.247
C4 -0.411 0.663 0.724
C5 -0.205 -0.764 0.287
C6 -0.780 -0.598 -0.920
Si7 -1.066 -1.737 -2.354
C8 -1.085 0.876 -0.665
H9 1.052 0.835 3.146
H10 2.684 1.274 2.578
H11 1.938 -0.238 2.007
H12 -1.035 0.848 1.601
H13 0.259 -1.612 0.770
H14 -0.503 -3.062 -2.033
H15 -0.425 -1.197 -3.567
H16 -2.514 -1.867 -2.611
H17 -0.550 1.569 -1.315
H18 -2.140 1.142 -0.621

COCOC(=N)CN

atom x y z
C1 0.336 1.238 2.878
O2 1.432 0.664 2.188
C3 1.304 0.736 0.822
O4 0.250 -0.153 0.424
C5 0.040 -0.224 -0.902
N6 0.736 0.429 -1.734
C7 -1.106 -1.161 -1.203
N8 -1.185 -1.434 -2.629
H9 0.179 2.272 2.557
H10 0.585 1.221 3.933
H11 -0.577 0.668 2.708
H12 2.237 0.409 0.372
H13 1.049 1.742 0.478
H14 0.380 0.221 -2.664
H15 -0.987 -2.046 -0.573
H16 -2.025 -0.668 -0.883
H17 -2.110 -1.748 -2.881
H18 -0.540 -2.166 -2.889

C=C[C@@H]1C(=O)N[C@H]1Cl

atom x y z
C1 1.495 -0.995 1.255
C2 1.338 0.076 0.480
C3 0.017 0.679 0.138
C4 -1.244 -0.122 0.516
O5 -1.741 -0.531 1.526
N6 -1.596 -0.242 -0.808
C7 -0.472 0.484 -1.325
Cl8 -0.894 1.987 -2.193
H9 0.650 -1.491 1.712
H10 2.481 -1.385 1.461
H11 2.206 0.569 0.056
H12 -0.049 1.725 0.435
H13 -2.378 -0.676 -1.270
H14 0.184 -0.076 -1.983

C=CC[C@@H](C=C)C[C@H](C=C)SC

atom x y z
C1 -1.938 1.645 3.793
C2 -1.718 0.594 3.006
C3 -0.379 0.196 2.472
C4 -0.333 0.143 0.937
C5 -0.586 1.497 0.348
C6 -1.578 1.790 -0.489
C7 1.027 -0.403 0.489
C8 1.128 -0.620 -1.018
C9 0.174 -1.660 -1.504
C10 -0.684 -1.481 -2.509
S11 2.842 -1.127 -1.372
C12 2.811 -1.063 -3.169
H13 -1.127 2.293 4.102
H14 -2.929 1.886 4.149
H15 -2.557 -0.029 2.711
H16 0.383 0.892 2.835
H17 -0.114 -0.795 2.853
H18 -1.117 -0.537 0.590
H19 0.110 2.278 0.644
H20 -2.288 1.033 -0.800
H21 -1.712 2.789 -0.879
H22 1.814 0.289 0.802
H23 1.219 -1.352 0.997
H24 0.947 0.321 -1.542
H25 0.226 -2.619 -0.996
H26 -0.745 -0.533 -3.026
H27 -1.345 -2.272 -2.832
H28 2.062 -1.742 -3.570
H29 2.611 -0.049 -3.513
H30 3.796 -1.367 -3.514

C4 [C@@H]: H18, C5, C7 clockwise seen from C3
C8 [C@H]: H24, C9, S11 anticlockwise seen from C7

Oc1cc(F)ccn1

atom x y z
O1 -1.303 -1.531 -1.516
C2 -0.643 -0.664 -0.727
C3 0.410 -1.156 0.044
C4 1.054 -0.237 0.838
F5 2.070 -0.639 1.603
C6 0.675 1.099 0.866
C7 -0.383 1.455 0.052
N8 -1.043 0.597 -0.738
H9 -1.991 -1.019 -1.957
H10 0.697 -2.195 0.016
H11 1.186 1.812 1.492
H12 -0.729 2.479 0.025